**Calculated heats of reaction (isolated molecules, 298.15 K, ±1.7 to 4 kJ/mol)**

reaction: heat of reaction (kJ/mol) | ΔG (kJ/mol)
CC(=O)OC(N)(O)CC(N)=O + methane, C ⇌ ethane, CC + NC(=O)CC(N)(O)OC=O: 44.3 | 43.2
CC(=O)OC(N)(O)CC(N)=O + chlorine, ClCl ⇌ NC(=O)CC(N)(O)OC(=O)CCl + hydrogen chloride, Cl: -94.5 | -90.4
CC(=O)OC(N)(O)CC(N)=O + chlorine, ClCl ⇌ CC(=O)OC(N)(O)C(Cl)C(N)=O + hydrogen chloride, Cl: -109.2 | -105.8
CC(=O)OC(N)(O)CC(N)=O + water, O ⇌ CC(=O)OC(N)(O)CC(=O)O + ammonia, N: 12.2 | 12.5
CC(=O)OC(N)(O)CC(N)=O + water, O ⇌ acetic acid, CC(=O)O + NC(=O)CC(N)(O)O: -2.0 | -10.7
CC(=O)OC(N)(O)CC(N)=O ⇌ CC(=O)OC(N)=CC(N)=O + water, O: 52.9 | 2.7
CC(C)(C)C(C)(N)O + chlorine, ClCl ⇌ CC(C)(C)C(N)(O)CCl + hydrogen chloride, Cl: -124.2 | -120.4
CC(C)(C)C(C)(N)O ⇌ C=C(N)C(C)(C)C + water, O: 52.9 | 4.0
CC(C)(C)C(C)(N)O + methane, C ⇌ ethane, CC + CC(C)C(C)(N)O: 15.4 | 9.0
CC(C)(C)C(C)(N)O + methane, C ⇌ ethane, CC + CC(C)(C)C(N)O: 22.0 | 16.4
CC(C)(C)C(C)(N)O + chlorine, ClCl ⇌ CC(N)(O)C(C)(C)CCl + hydrogen chloride, Cl: -118.9 | -115.5
CC(C)(C)C(N)(O)CCF ⇌ CC(C)(C)C(N)=CCF + water, O: 44.8 | -5.6
CC(C)(C)C(N)(O)CCF + chlorine, ClCl ⇌ CC(C)(C)C(N)(O)CC(F)Cl + hydrogen chloride, Cl: -128.8 | -126.5
CC(C)(C)C(N)(O)CCF + methane, C ⇌ CC(C)(C)C(C)(N)O + CCF: 8.7 | -1.5
CC(C)(C)C(N)(O)CCF + chlorine, ClCl ⇌ CC(C)(CCl)C(N)(O)CCF + hydrogen chloride, Cl: -113.7 | -110.4
CC(C)(C)C(N)(O)CCF + methane, C ⇌ ethane, CC + CC(C)C(N)(O)CCF: 15.0 | 9.1
CC(C)(C)CC(N)(O)C(N)=O + chlorine, ClCl ⇌ CC(C)(CCl)CC(N)(O)C(N)=O + hydrogen chloride, Cl: -121.0 | -118.1
CC(C)(C)CC(N)(O)C(N)=O + methane, C ⇌ ethane, CC + CC(C)CC(N)(O)C(N)=O: 12.8 | 5.4
CC(C)(C)CC(N)(O)C(N)=O + chlorine, ClCl ⇌ CC(C)(C)C(Cl)C(N)(O)C(N)=O + hydrogen chloride, Cl: -112.8 | -108.9
CC(C)(C)CC(N)(O)C(N)=O ⇌ CC(C)(C)C=C(N)C(N)=O + water, O: 55.6 | 3.8
CC(C)(C)CC(N)(O)C(N)=O + methane, C ⇌ isobutane, CC(C)C + CCC(N)(O)C(N)=O: 5.3 | -6.0
CC(C)(C)CC(N)(O)C(N)=O + water, O ⇌ CC(C)(C)CC(N)(O)C(=O)O + ammonia, N: 18.9 | 19.1
CC(C)C(N)(O)CC=O + methane, C ⇌ formaldehyde, C=O + CCC(N)(O)C(C)C: 53.9 | 47.9
CC(C)C(N)(O)CC=O + hydroxylamine, NO ⇌ CC(C)C(N)(O)CC=NO + water, O: -50.4 | -44.9
CC(C)C(N)(O)CC=O + methanol, CO ⇌ COC(O)CC(N)(O)C(C)C: -58.6 | -2.8
CC(C)C(N)(O)CC=O + chlorine, ClCl ⇌ CC(C)C(N)(O)C(Cl)C=O + hydrogen chloride, Cl: -111.8 | -111.3
CC(C)C(N)(O)CC=O ⇌ CC(C)=C(N)CC=O + water, O: 58.7 | 2.2
CC(C)C(N)(O)CC=O + methylamine, CN ⇌ CN=CCC(N)(O)C(C)C + water, O: -24.7 | -19.6
CC(C)C(N)(O)CC=O + methane, C ⇌ CC(N)(O)CC=O + propane, CCC: 11.6 | 2.7
CC(C)C(N)(O)CC=O + hydrogen, [H][H] ⇌ CC(C)C(N)(O)CCO: -67.6 | -31.4
CC(C)C(N)(O)CS(C)(=O)=O + methane, C ⇌ CC(C)C(C)(N)O + dimethyl sulfone, CS(C)(=O)=O: 19.1 | 7.5
CC(C)C(N)(O)CS(C)(=O)=O + chlorine, ClCl ⇌ CC(C)C(N)(O)CS(=O)(=O)CCl + hydrogen chloride, Cl: -92.5 | -89.2
CC(C)C(N)(O)CS(C)(=O)=O + chlorine, ClCl ⇌ CC(C)C(N)(O)C(Cl)S(C)(=O)=O + hydrogen chloride, Cl: -104.1 | -100.7
CC(C)C(N)(O)CS(C)(=O)=O + methane, C ⇌ ethane, CC + CCC(N)(O)CS(C)(=O)=O: 16.0 | 9.9
CC(C)C(N)(O)CS(C)(=O)=O ⇌ CC(C)=C(N)CS(C)(=O)=O + water, O: 44.8 | -9.8
CC(C)C(N)(O)CS(C)(=O)=O ⇌ CC(C)C(N)=CS(C)(=O)=O + water, O: 32.8 | -18.7
CC(C)C(N)(O)Cc1ccc(C#N)cc1 + chlorine, ClCl ⇌ CC(CCl)C(N)(O)Cc1ccc(C#N)cc1 + hydrogen chloride, Cl: -119.4 | -115.4
CC(C)C(N)(O)Cc1ccc(C#N)cc1 + chlorine, ClCl ⇌ CC(C)C(N)(O)Cc1ccc(C#N)c(Cl)c1 + hydrogen chloride, Cl: -116.4 | -112.0
CC(C)C(N)(O)Cc1ccc(C#N)cc1 + chlorine, ClCl ⇌ CC(C)C(N)(O)Cc1ccc(C#N)cc1Cl + hydrogen chloride, Cl: -117.0 | -113.0
CC(C)C(N)(O)Cc1ccc(C#N)cc1 ⇌ CC(C)C(N)=Cc1ccc(C#N)cc1 + water, O: 35.5 | -13.5
CC(C)C(N)(O)Cc1ccc(C#N)cc1 ⇌ CC(C)=C(N)Cc1ccc(C#N)cc1 + water, O: 50.6 | -2.5
CC(C)C(N)(O)Cc1ccc(C#N)cc1 + nitric acid, O[N+](=O)[O-] ⇌ CC(C)C(N)(O)Cc1ccc(C#N)c([N+](=O)[O-])c1 + water, O: -100.6 | -93.1
CC(C)C(N)(O)Cc1ccc(C#N)cc1 + methane, C ⇌ hydrogen cyanide, C#N + Cc1ccc(CC(N)(O)C(C)C)cc1: 34.3 | 31.0
CC(C)C(N)(O)Cc1ccc(C#N)cc1 + nitric acid, O[N+](=O)[O-] ⇌ CC(C)C(N)(O)Cc1ccc(C#N)cc1[N+](=O)[O-] + water, O: -110.4 | -100.1
CC(C)CC(N)(O)CO + methane, C ⇌ CC(C)CC(N)O + ethanol, CCO: 33.7 | 19.7
CC(C)CC(N)(O)CO ⇌ CC(C)C=C(N)CO + water, O: 54.9 | 2.3
CC(C)CC(N)(O)CO + methane, C ⇌ CCC(C)C + NC(O)CO: 27.8 | 16.2
CC(C)CC(N)(O)CO + chlorine, ClCl ⇌ CC(C)C(Cl)C(N)(O)CO + hydrogen chloride, Cl: -125.1 | -121.2
CC(C)CC(N)(O)CO ⇌ CC(C)CC(N)=CO + water, O: 42.6 | -9.0
CC(C)CC(N)(O)CO ⇌ CC(C)CC(N)(O)C=O + hydrogen, [H][H]: 76.4 | 38.4
CC(C)CC(N)(O)CO + chlorine, ClCl ⇌ CC(C)CC(N)(O)C(O)Cl + hydrogen chloride, Cl: -146.0 | -142.1
CC(C)CC(N)(O)P(C)C ⇌ CC(C)C=C(N)P(C)C + water, O: 34.8 | -17.9
CC(C)CC(N)(O)P(C)C + chlorine, ClCl ⇌ CC(CCl)CC(N)(O)P(C)C + hydrogen chloride, Cl: -121.1 | -121.0
CC(C)CC(N)(O)P(C)C + methane, C ⇌ ethane, CC + CCCC(N)(O)P(C)C: 11.2 | 4.5
CC(C)CC(N)(O)P(C)C + chlorine, ClCl ⇌ CP(C)C(N)(O)CC(C)(C)Cl + hydrogen chloride, Cl: -132.3 | -128.5
CC(C)CC(N)O + methane, C ⇌ CCC(C)C + NCO: 29.4 | 20.2
CC(C)CC(N)O + chlorine, ClCl ⇌ CC(C)CC(N)(O)Cl + hydrogen chloride, Cl: -146.5 | -142.8
CC(C)CC(N)O ⇌ CC(C)C=CN + water, O: 48.1 | 0.1
CC(C)CC(N)O + chlorine, ClCl ⇌ CC(C)(Cl)CC(N)O + hydrogen chloride, Cl: -137.1 | -132.4
CC(C)CC(N)O ⇌ CC(C)CC(N)=O + hydrogen, [H][H]: 0.6 | -37.6
CC(C)CC(N)O + methane, C ⇌ propane, CCC + CCC(N)O: 16.1 | 8.4
CC(N)(N)O ⇌ C=C(N)N + water, O: 59.6 | 13.7
CC(N)(N)O + methane, C ⇌ ethane, CC + NC(N)O: 30.9 | 26.2
CC(N)(N)O + chlorine, ClCl ⇌ NC(N)(O)CCl + hydrogen chloride, Cl: -114.4 | -112.4
CC(N)(O)B(O)O ⇌ C=C(N)B(O)O + water, O: 36.9 | -9.9
CC(N)(O)B(O)O + chlorine, ClCl ⇌ NC(O)(CCl)B(O)O + hydrogen chloride, Cl: -117.2 | -113.7
CC(N)(O)B(O)O + methane, C ⇌ ethane, CC + NC(O)B(O)O: 27.2 | 23.4